# Reaction thermochemistry (calculated, gas phase, 298.15 K, from a machine-learned potential, ±3 kJ/mol)

reaction,type,reaction enthalpy (kJ/mol),Gibbs energy of reaction (kJ/mol),log10 K
CC(=O)C(=O)CC1CCC1 + [H][H] = CCC(C)CC(=O)C(C)=O,opening of the four-membered ring with hydrogen,-146,-115,20.1
CC(=O)C(=O)CC1CCC1 + [H][H] = CCCCCC(=O)C(C)=O,opening of the four-membered ring with hydrogen,-142,-113,19.9
CC(=O)C(=O)CC1CCC1 + ClCl = CC(=O)C(=O)C(Cl)C1CCC1 + Cl,chlorination of a saturated carbon,-117,-114,20.0
CC(=O)C(=O)CC1CCC1 + CN = CN=C(CC1CCC1)C(C)=O + O,imine formation with methylamine,-17,-11,1.8
CC(=O)C(=O)CC1CCC1 + NO = CC(=O)C(CC1CCC1)=NO + O,oxime formation,-62,-53,9.4
CC(=O)C(=O)CC1CCC1 + CN = CN=C(C)C(=O)CC1CCC1 + O,imine formation with methylamine,-18,-13,2.3
CC(=O)C(=O)CC1CCC1 + O = CC(=O)C(O)(O)CC1CCC1,hydration of the carbonyl group,-34,16,-2.9
CC(=O)C(=O)CC1CCC1 + [H][H] = CC(=O)C(O)CC1CCC1,hydrogenation of the C=O bond,-81,-42,7.3
CC(=O)C(=O)CC1CO1 + C#N = CC(O)(C#N)C(=O)CC1CO1,addition of hydrogen cyanide to the carbonyl group,-55,-7,1.2
CC(=O)C(=O)CC1CO1 + CN = CN=C(C)C(=O)CC1CO1 + O,imine formation with methylamine,-19,-16,2.8
CC(=O)C(=O)CC1CO1 + [H][H] = CC(=O)C(O)CC1CO1,hydrogenation of the C=O bond,-89,-49,8.7
CC(=O)C(=O)CC1CO1 + ClCl = CC(=O)C(=O)CC1OC1Cl + Cl,chlorination of a saturated carbon,-128,-126,22.0
CC(=O)C(=O)CC1CO1 + NO = CC(=O)C(CC1CO1)=NO + O,oxime formation,-64,-57,10.0
CC(=O)C(=O)CC1CO1 + C#N = CC(=O)C(O)(C#N)CC1CO1,addition of hydrogen cyanide to the carbonyl group,-64,-15,2.7
CC(=O)C(=O)CC1CO1 + CO = COC(O)(CC1CO1)C(C)=O,addition of methanol to the carbonyl group,-56,0,0.1
CC(=O)C(=O)CC1CO1 + C = CC(=O)CC1CO1 + CC=O,exchange of groups with methane,19,11,-1.8
CC(=O)C(=O)CCCl + NO = CC(=O)C(CCCl)=NO + O,oxime formation,-61,-53,9.3
CC(=O)C(=O)CCCl + [H][H] = CC(=O)C(O)CCCl,hydrogenation of the C=O bond,-86,-46,8.1
CC(=O)C(=O)CCCl + CO = COC(O)(CCCl)C(C)=O,addition of methanol to the carbonyl group,-57,3,-0.5
CC(=O)C(=O)CCCl + O = CC(=O)C(=O)CCO + Cl,exchange of chlorine for hydroxyl,16,21,-3.7
CC(=O)C(=O)CCCl + ClCl = O=C(CCl)C(=O)CCCl + Cl,chlorination of a saturated carbon,-97,-94,16.4
CC(=O)C(=O)CCCl + O = CC(=O)C(O)(O)CCCl,hydration of the carbonyl group,-38,15,-2.6
CC(=O)C(=O)CCCl + C = CC(=O)C=O + CCCCl,exchange of groups with methane,39,32,-5.5
CC(=O)C(=O)CCCl = C=CC(=O)C(C)=O + Cl,loss of hydrogen chloride,58,15,-2.7